Heats of reaction, calculated (gas phase, 298.15 K, ±0.02 eV)

reaction: type; ΔH (eV); Gibbs energy of reaction (eV)
CSC1CCC1Cl → CSC1C=CC1 + hydrogen chloride, Cl: loss of hydrogen chloride; 0.910; 0.454
CSC1CCC1Cl + chlorine, ClCl → CSC1(Cl)CCC1Cl + hydrogen chloride, Cl: chlorination of a saturated carbon; -1.265; -1.211
CSC1CCC1Cl + hydrogen, [H][H] → CSC(C)C(C)Cl: opening of the four-membered ring with hydrogen; -1.475; -1.141
CSC1CCC1Cl + hydrogen peroxide, OO → CS(=O)C1CCC1Cl + water, O: oxidation of the sulfur atom with hydrogen peroxide; -2.301; -2.222